## Isomers, computed (gas phase, 298.15 K, from a machine-learned potential, ±0.009 eV)

### C11H14ClNO

isomer: enthalpy above the lowest of these (eV)
- COc1ccc(CN(C)/C=C\Cl)cc1: 0.113
- COc1ccc(CN(C)/C=C/Cl)cc1: 0.000

### C7H10FN

- FC/N=C\C=C/C1CC1: 0.295
- FC/N=C\C=C\C1CC1: 0.255
- FC/N=C/C=C\C1CC1: 0.175
- FC/N=C/C=C/C1CC1: 0.000

### C6H6F2O2

- C=C/C=C(/O)C(=O)C(F)F: 0.243
- C=C/C=C(\O)C(=O)C(F)F: 0.000